**Electron affinities of radicals, calculated (isolated molecules, 298.15 K, machine-learned potential, ±2 kJ/mol)**

radical,anion,electron affinity (kJ/mol)
COC(C[NH])=NCN(C)C,COC(C[NH-])=NCN(C)C,115.1
N#Cc1ccc(C2O[C]2C(N)=O)cc1,N#Cc1ccc(C2O[C-]2C(N)=O)cc1,200.8
[O]CCC=Cc1cccc(CCl)c1,[O-]CCC=Cc1cccc(CCl)c1,230.5
CSc1ccncc1[S],CSc1ccncc1[S-],254.9
[C]#CC(Cl)CC,[C-]#CC(Cl)CC,328.4
N#Cc1ccc(C2OC2C([NH])=O)cc1,N#Cc1ccc(C2OC2C([NH-])=O)cc1,332.4